# Computed conformers (isolated molecules, atoms numbered as in the SMILES, hydrogens last, ±0.1 kcal/mol)

## Cc1ccc2nc(O)c(Oc3c[nH]c(C(=O)O)n3)c(CCO)c2c1

| conformer | shape | relative energy (kcal/mol) |
| --- | --- | --- |
| 1 | N6-C7-O8-H30 0°; C7-C9-O10-C11 82°; C9-O10-C11-C12 -135°; N13-C14-C15-O16 3°; C14-C15-O17-H33 2°; hydrogen bond O17-H···O22 2.16 Å; hydrogen bond O22-H···N18 1.76 Å | 0.00 |
| 2 | N6-C7-O8-H30 -1°; C7-C9-O10-C11 96°; C9-O10-C11-C12 -113°; N13-C14-C15-O16 1°; C14-C15-O17-H33 1°; hydrogen bond O17-H···N18 2.27 Å; hydrogen bond O17-H···O22 1.94 Å | 1.81 |
| 3 | N6-C7-O8-H30 -1°; C7-C9-O10-C11 -70°; C9-O10-C11-C12 150°; N13-C14-C15-O16 -180°; C14-C15-O17-H33 180°; hydrogen bond O22-H···N18 2.21 Å | 3.93 |
| 4 | N6-C7-O8-H30 0°; C7-C9-O10-C11 69°; C9-O10-C11-C12 -161°; N13-C14-C15-O16 -1°; C14-C15-O17-H33 -1°; hydrogen bond O17-H···N18 2.18 Å | 5.63 |

## CC[P@@H]Cc1ccc([N+](=O)[O-])cc1

| conformer | shape | relative energy (kcal/mol) |
| --- | --- | --- |
| 1 | C1-C2-P3-C4 76°; C2-P3-C4-C5 52°; P3-C4-C5-C6 82°; C7-C8-N9-O10 -179° | 0.00 |
| 2 | C1-C2-P3-C4 -169°; C2-P3-C4-C5 50°; P3-C4-C5-C6 80°; C7-C8-N9-O10 2° | 0.23 |
| 3 | C1-C2-P3-C4 -57°; C2-P3-C4-C5 -71°; P3-C4-C5-C6 102°; C7-C8-N9-O10 179° | 0.57 |
| 4 | C1-C2-P3-C4 -170°; C2-P3-C4-C5 -72°; P3-C4-C5-C6 103°; C7-C8-N9-O10 178° | 0.72 |
| 5 | C1-C2-P3-C4 77°; C2-P3-C4-C5 167°; P3-C4-C5-C6 85°; C7-C8-N9-O10 1° | 1.08 |